Tautomeric equilibria, calculated (isolated molecules, 298.15 K, ±0.7 kcal/mol):

tautomer A: tautomer B; ΔH (A to B) (kcal/mol); ΔG (A to B) (kcal/mol)
O=S(=O)(Nc1ncc(Cl)cc1OC(F)(F)F)c1cnccn1: O=S(=O)(N=c1[nH]cc(Cl)cc1OC(F)(F)F)c1cnccn1; 4.2; 4.8
O=S(=O)(Nc1ncc[nH]1)c1cccc(C(O)c2cccnc2)n1: O=S(=O)(N=c1[nH]cc[nH]1)c1cccc(C(O)c2cccnc2)n1; -3.0; -2.4
O=S(=O)(Nc1ncn[nH]1)c1ccccc1: O=S(=O)(N=c1nc[nH][nH]1)c1ccccc1; 18.6; 18.7
O=S(=O)(Nc1ncn[nH]1)c1ccccc1: O=S(=O)(Nc1nnc[nH]1)c1ccccc1; 5.7; 5.6
O=S(=O)(Nc1ncn[nH]1)c1ccccc1: O=S(=O)(N=c1[nH]cn[nH]1)c1ccccc1; 2.3; 2.3
O=S(=O)(Nc1ncn[nH]1)c1ccccc1: O=S(=O)(Nc1nc[nH]n1)c1ccccc1; 3.1; 2.8
O=S(=O)(Nc1ncns1)C1CC2CCCNC2S1: O=S(=O)(N=c1nc[nH]s1)C1CC2CCCNC2S1; 12.0; 12.3
O=S(=O)(Nc1ncns1)C1CC2CCCNC2S1: O=S(=O)(N=c1[nH]cns1)C1CC2CCCNC2S1; 1.2; 1.5
O=S(=O)(Nc1ncns1)c1ccccc1: O=S(=O)(N=c1[nH]cns1)c1ccccc1; 2.7; 2.8
O=S(=O)(Nc1ncns1)c1ccccc1: O=S(=O)(N=c1nc[nH]s1)c1ccccc1; 11.7; 11.7
O=S(=O)(Nc1ncon1)c1cccc(CCn2cccn2)c1: O=S(=O)(N=c1nco[nH]1)c1cccc(CCn2cccn2)c1; 14.6; 14.9
O=S(=O)(Nc1ncsn1)C1CCCC1: O=S(=O)(N=c1ncs[nH]1)C1CCCC1; 11.5; 12.0
O=S(=O)(Nc1nnc[nH]1)c1nnc[nH]1: O=S(=O)(N=c1[nH]cn[nH]1)c1nc[nH]n1; -9.2; -9.0
O=S(=O)(Nc1nnc[nH]1)c1nnc[nH]1: O=S(=O)(Nc1nc[nH]n1)c1nnc[nH]1; -3.9; -4.2
O=S(=O)(Nc1nnc[nH]1)c1nnc[nH]1: O=S(=O)(N=c1[nH]cn[nH]1)c1nnc[nH]1; -7.7; -7.6
O=S(=O)(Nc1nnc[nH]1)c1nnc[nH]1: O=S(=O)(Nc1ncn[nH]1)c1ncn[nH]1; -9.9; -9.8
O=S(=O)(Nc1nncs1)C1CSc2cscc21: O=S(=O)(N=c1[nH]ncs1)C1CSc2cscc21; -2.2; -2.1
O=S(=O)(c1cc[nH]n1)c1nnco1: O=S(=O)(c1ccn[nH]1)c1nnco1; -0.2; -0.3
O=S(=O)(c1ccccc1Cl)N(B(O)O)c1nnc(C#CBr)[nH]1: O=S(=O)(c1ccccc1Cl)N(B(O)O)c1n[nH]c(C#CBr)n1; -1.4; -1.4
O=S(=O)(c1ccccc1Cl)N(B(O)O)c1nnc(C#CBr)[nH]1: O=S(=O)(c1ccccc1Cl)N(B(O)O)c1nc(C#CBr)n[nH]1; -4.8; -4.6